Enthalpies of isomers of C8H8FNO (calculated, gas phase, 298.15 K, from a machine-learned potential, ±0.2 kcal/mol)

| isomer | enthalpy above the lowest of these (kcal/mol) |
| --- | --- |
| F[N@@]1C[C@H]1Oc1ccccc1 | 3.3 |
| F[N@@]1C[C@@H]1Oc1ccccc1 | 0.0 |